Conformers (calculated, isolated molecules, atoms numbered as in the SMILES, hydrogens last, ±0.1 kcal/mol):

**CC(=O)[C@]1(P(C)C)[C@@H](Br)CCOC[C@H]1Cl**

conformer: shape, ΔE (kcal/mol)
1: C1-C2-C4-P5 -94°; C2-C4-P5-C6 34°, 0.00
2: C1-C2-C4-P5 97°; C2-C4-P5-C6 -30°, 1.67
3: C1-C2-C4-P5 -76°; C2-C4-P5-C6 175°, 3.22

**CC(=O)[C@@]1(P(C)C)[C@@H](Br)CCOC[C@H]1Cl**

1: C1-C2-C4-P5 -98°; C2-C4-P5-C6 -47°, 0.00
2: C1-C2-C4-P5 0°; C2-C4-P5-C6 -91°, 0.17
3: C1-C2-C4-P5 -84°; C2-C4-P5-C6 -148°, 1.16
4: C1-C2-C4-P5 139°; C2-C4-P5-C6 71°, 1.62
5: C1-C2-C4-P5 -44°; C2-C4-P5-C6 -54°, 2.64